Proton affinities (computed, gas phase, 298.15 K, from a machine-learned potential, ±0.5 kcal/mol)

O=[N+]([O-])CC=CS:

ion formed: atom | proton affinity (kcal/mol)
O=[N+]([O-])CC=C[SH2+]: S | 177.0

CC(=O)OC1CCN(OC(C)=O)C1:

CC(=O)OC1CC[NH+](OC(C)=O)C1: N | 228.0
CC(=O)OC1CCN(OC(C)=[OH+])C1: O | 211.7
CC(=O)OC1CCN([OH+]C(C)=O)C1: O | 192.7

Fc1cc(-c2ccccc2)n[nH]1:

Fc1cc(-c2ccccc2)[nH+][nH]1: N | 214.8

CSC=Cc1cccc([N+](=O)[O-])c1:

C[SH+]C=Cc1cccc([N+](=O)[O-])c1: S | 196.7

COC(=O)CC=CCC=O:

COC(=[OH+])CC=CCC=O: O | 215.1
C[OH+]C(=O)CC=CCC=O: O | 200.5

CN(CCCl)C(=O)CC1CO1:

CN(CCCl)C(=[OH+])CC1CO1: O | 224.2

O=C(CC(F)(F)F)OCCc1ccccc1:

[OH+]=C(CC(F)(F)F)OCCc1ccccc1: O | 198.1
O=C(CC(F)(F)F)[OH+]CCc1ccccc1: O | 178.6